Geometry and vibrations, computed (isolated molecules, Å, at the energy minimum)

O=N[C@H](CF)CC1CCC1, C7H12FNO

Harmonic vibrations (cm^-1): 35, 70, 79, 108, 130, 179, 236, 306, 317, 364, 422, 544, 574, 632, 770, 792, 811, 884, 915, 941, 963, 987, 1022, 1044, 1058, 1101, 1101, 1139, 1185, 1206, 1227, 1258, 1261, 1269, 1276, 1281, 1290, 1312, 1350, 1366, 1408, 1422, 1477, 1484, 1492, 1507, 1519, 1597, 3022, 3041, 3052, 3058, 3060, 3063, 3071, 3074, 3115, 3122, 3126, 3137
Zero-point energy: 488 kJ/mol
Entropy at 298.15 K (vibrations below 60 cm^-1 counted as 60): 427.3 J/(mol K)
Rotational constants (GHz): 2.867, 0.683, 0.578

22
O=N[C@H](CF)CC1CCC1
C -0.288 1.707 -0.522
H -0.874 3.507 0.724
C -0.073 -0.730 0.514
C 0.095 1.652 1.590
H 1.327 -1.507 -0.972
C -0.077 2.787 0.560
C -0.120 -3.024 -0.470
C 0.419 0.699 0.418
H 0.839 1.768 2.375
F 0.259 -3.797 -1.553
H -0.862 1.386 2.041
H -1.157 -0.736 0.656
H -1.344 1.455 -0.630
H 0.859 3.322 0.404
H 0.368 -1.205 1.395
H 0.137 1.873 -1.509
N -0.552 -1.100 -1.846
H -1.200 -3.114 -0.353
O 0.098 -0.656 -2.759
H 1.494 0.711 0.223
C 0.271 -1.585 -0.703
H 0.382 -3.414 0.415

O=N[C@H](CF)CCCl, C4H7ClFNO

Harmonic vibrations (cm^-1): 49, 71, 107, 131, 190, 285, 302, 354, 459, 562, 676, 703, 801, 854, 922, 970, 1025, 1043, 1103, 1162, 1188, 1212, 1279, 1300, 1331, 1381, 1392, 1423, 1484, 1497, 1513, 1605, 3045, 3059, 3078, 3100, 3115, 3138, 3162
Zero-point energy: 299 kJ/mol
Entropy at 298.15 K (vibrations below 60 cm^-1 counted as 60): 394.4 J/(mol K)
Rotational constants (GHz): 2.925, 0.928, 0.825

15
O=N[C@H](CF)CCCl
C -1.437 -0.208 -0.428
C 0.995 1.496 0.187
H -1.745 0.760 -0.036
H 1.851 -0.419 0.643
H 0.256 1.947 -0.469
O -0.802 -2.779 -0.483
H -2.266 -0.909 -0.373
H -0.440 -0.632 1.406
N 0.037 -2.185 0.144
H 1.333 -0.203 -1.027
H 1.961 1.951 -0.003
C 1.065 -0.006 0.013
F -1.108 -0.042 -1.767
C -0.242 -0.720 0.333
Cl 0.542 1.946 1.859

O=N[C@H](CF)C[N+](=O)[O-], C3H5FN2O3

Harmonic vibrations (cm^-1): 14, 57, 82, 151, 175, 247, 257, 363, 476, 603, 619, 646, 768, 827, 899, 951, 976, 1030, 1122, 1174, 1226, 1240, 1294, 1337, 1391, 1409, 1423, 1479, 1515, 1601, 1616, 3075, 3083, 3112, 3140, 3188
Zero-point energy: 255 kJ/mol
Entropy at 298.15 K (vibrations below 60 cm^-1 counted as 60): 398.8 J/(mol K)
Rotational constants (GHz): 2.393, 1.141, 0.977

14
O=N[C@H](CF)C[N+](=O)[O-]
H -2.272 0.064 -0.962
O -0.874 -1.024 2.248
N -1.469 -0.375 1.427
N 1.708 0.601 -0.440
C -1.205 -0.150 -0.962
C 0.855 -0.167 0.518
H 1.026 -1.217 0.311
H -0.717 0.383 -1.775
H -0.724 1.306 0.496
O 2.666 0.021 -0.916
F -1.035 -1.508 -1.165
C -0.597 0.229 0.371
H 1.231 0.072 1.509
O 1.405 1.766 -0.659

O=N[C@H](CF)Cc1ccc([N+](=O)[O-])cc1, C9H9FN2O3

Harmonic vibrations (cm^-1): 30, 41, 47, 59, 88, 111, 148, 189, 248, 277, 313, 350, 370, 417, 419, 492, 529, 563, 641, 653, 692, 719, 766, 810, 821, 855, 868, 882, 890, 955, 986, 1000, 1014, 1036, 1084, 1124, 1134, 1150, 1190, 1199, 1233, 1246, 1295, 1333, 1344, 1362, 1376, 1386, 1423, 1450, 1498, 1501, 1536, 1587, 1607, 1651, 1656, 3033, 3065, 3079, 3119, 3138, 3180, 3192, 3234, 3235
Zero-point energy: 466 kJ/mol
Entropy at 298.15 K (vibrations below 60 cm^-1 counted as 60): 494.9 J/(mol K)
Rotational constants (GHz): 1.760, 0.253, 0.234

24
O=N[C@H](CF)Cc1ccc([N+](=O)[O-])cc1
H -3.077 -0.999 -0.064
C 0.294 -0.561 -0.304
H 2.154 1.283 0.534
C 0.327 0.061 -1.553
H 1.440 -1.609 1.167
C 1.998 0.459 1.238
H 1.472 1.632 2.963
O 3.556 0.444 2.909
C -0.841 0.303 -2.262
N 3.386 0.169 1.751
H -0.970 -1.416 1.203
C 1.023 0.897 2.300
C -2.046 -0.089 -1.699
C -0.937 -0.940 0.232
O -4.335 -0.206 -1.930
H 2.375 -1.055 -0.218
H 1.278 0.349 -1.983
C 1.567 -0.787 0.463
H 0.125 1.307 1.840
O -3.197 0.722 -3.523
F 0.645 -0.194 3.069
C -2.117 -0.709 -0.462
H -0.833 0.777 -3.230
N -3.288 0.161 -2.441

O=N[C@H](CF)Oc1ccccc1, C8H8FNO2

Harmonic vibrations (cm^-1): 44, 68, 87, 114, 166, 210, 251, 289, 346, 418, 431, 513, 538, 621, 658, 700, 761, 765, 779, 831, 861, 902, 948, 979, 999, 1017, 1024, 1048, 1106, 1127, 1171, 1185, 1202, 1253, 1281, 1306, 1328, 1359, 1384, 1424, 1493, 1501, 1534, 1618, 1642, 1653, 3026, 3078, 3140, 3187, 3194, 3206, 3211, 3216
Zero-point energy: 396 kJ/mol
Entropy at 298.15 K (vibrations below 60 cm^-1 counted as 60): 429.9 J/(mol K)
Rotational constants (GHz): 2.207, 0.545, 0.489

20
O=N[C@H](CF)Oc1ccccc1
H 2.040 -0.479 0.181
H 1.021 0.577 -1.394
C -1.708 2.504 -0.837
O 0.087 -0.902 0.718
H -0.079 2.594 -2.227
C 1.911 -2.272 1.324
C -0.521 2.059 -1.398
H -2.194 3.389 -1.220
C 1.340 -1.313 0.307
H 2.913 -2.573 1.023
H 1.932 -1.799 2.303
C -2.271 1.793 0.221
C 0.114 0.915 -0.917
N 1.371 -2.034 -1.021
O 0.289 -2.162 -1.521
C -1.648 0.658 0.714
H -2.067 0.095 1.536
F 1.121 -3.398 1.397
H -3.198 2.126 0.666
C -0.455 0.223 0.145

O=N[C@H](CO)C(F)F, C3H5F2NO2

Harmonic vibrations (cm^-1): 63, 102, 150, 194, 234, 283, 371, 403, 428, 559, 648, 730, 828, 932, 990, 1082, 1100, 1145, 1166, 1209, 1288, 1316, 1396, 1408, 1415, 1434, 1504, 1601, 3057, 3066, 3117, 3130, 3842
Zero-point energy: 240 kJ/mol
Entropy at 298.15 K (vibrations below 60 cm^-1 counted as 60): 375.6 J/(mol K)
Rotational constants (GHz): 2.946, 1.538, 1.204

13
O=N[C@H](CO)C(F)F
C 0.484 -0.028 -1.540
H 1.027 0.732 -2.098
C -0.653 -0.613 0.658
H -0.714 1.274 -0.381
F 1.307 -1.094 -1.364
H -0.745 0.230 2.389
F -0.568 -0.448 -2.283
O -1.382 -0.054 1.731
C -0.006 0.462 -0.194
O 1.335 0.866 1.595
H -1.362 -1.163 0.044
H 0.107 -1.312 1.009
N 1.170 1.147 0.434